Enthalpies of homolysis of C=CC=C(C=O)C(=O)OC (calculated, isolated molecules, 298.15 K, from a machine-learned potential, ±0.5 kcal/mol)

| bond | radicals formed | enthalpy of homolysis (kcal/mol) |
| --- | --- | --- |
| C-H | C=CC=C([C]=O)C(=O)OC + hydrogen atom ([H]) | 81.1 |
| C-O | C=CC=C(C=O)C([O])=O + methyl radical ([CH3]) | 88.0 |
| C-C | C=CC=[C]C(=O)OC + formyl radical ([CH]=O) | 95.7 |
| C-H | C=[C]C=C(C=O)C(=O)OC + hydrogen atom ([H]) | 96.3 |
| C-O | C=CC=C([C]=O)C=O + methoxy radical (C[O]) | 98.4 |
| C-H | [CH2]OC(=O)C(C=O)=CC=C + hydrogen atom ([H]) | 99.3 |
| C-H | C=C[C]=C(C=O)C(=O)OC + hydrogen atom ([H]) | 103.2 |
| C-C | C=CC=[C]C=O + CO[C]=O | 104.3 |
| C-H | [CH]=CC=C(C=O)C(=O)OC + hydrogen atom ([H]) | 111.7 |
| C-C | vinyl radical ([CH]=C) + [CH]=C(C=O)C(=O)OC | 118.5 |